## Bond strengths (calculated, gas phase, 298.15 K, some bonds left out, machine-learned potential, ±0.5 kcal/mol)

### C#CCN(C=O)CSC

bond	radicals formed	bond dissociation enthalpy (kcal/mol)
C-C	[C]#C + [CH2]N(C=O)CSC	116.8
C-N	C#C[CH2] + CSC[N]C=O	80.1
C-N	C#CC[N]CSC + [CH]=O	94.7
C-N	C#CC[N]C=O + [CH2]SC	88.4
C-S	C#CCN([CH2])C=O + C[S]	68.3
C-S	C#CCN(C=O)C[S] + [CH3]	75.3
C-H	[C]#CCN(C=O)CSC + [H]	133.5
C-H	C#C[CH]N(C=O)CSC + [H]	83.5
C-H	C#CCN([C]=O)CSC + [H]	94.4
C-H	C#CCN([CH]SC)C=O + [H]	93.1
C-H	C#CCN(C=O)CS[CH2] + [H]	94.8

### CCC1CC(O)C(=O)O1

bond	radicals formed	bond dissociation enthalpy (kcal/mol)
C-C	[CH3] + [CH2]C1CC(O)C(=O)O1	91.4
C-C	[CH2]C + O=C1O[CH]CC1O	90.3
C-O	CCC1C[CH]C(=O)O1 + [OH]	90.2
C-H	[CH2]CC1CC(O)C(=O)O1 + [H]	102.3
C-H	C[CH]C1CC(O)C(=O)O1 + [H]	99.8
C-H	CC[C]1CC(O)C(=O)O1 + [H]	97.0
C-H	CCC1[CH]C(O)C(=O)O1 + [H]	101.7
C-H	CCC1C[C](O)C(=O)O1 + [H]	85.1
O-H	CCC1CC([O])C(=O)O1 + [H]	108.4

### C=C=CCF

bond	radicals formed	bond dissociation enthalpy (kcal/mol)
C-C	[CH]=C=C + [CH2]F	80.8
C-F	[CH2]C=C=C + [F]	99.0
C-H	[CH]=C=CCF + [H]	90.6
C-H	C=C=C[CH]F + [H]	87.5

### COCN(C)C=CN

bond	radicals formed	bond dissociation enthalpy (kcal/mol)
C-O	C[O] + [CH2]N(C)C=CN	82.2
C-N	[CH2]OC + C[N]C=CN	59.3
C-N	COC[N]C=CN + [CH3]	59.0
C-N	C[N]COC + [CH]=CN	95.3
C-N	[CH]=CN(C)COC + [NH2]	99.6
C-H	[CH2]OCN(C)C=CN + [H]	96.6
C-H	CO[CH]N(C)C=CN + [H]	95.0
C-H	[CH2]N(C=CN)COC + [H]	92.9
C-H	COCN(C)[C]=CN + [H]	104.7
C-H	COCN(C)C=[C]N + [H]	105.2
N-H	COCN(C)C=C[NH] + [H]	79.9

### CS(=O)C(Br)CO

bond	radicals formed	bond dissociation enthalpy (kcal/mol)
C-S	[CH3] + O=[S]C(Br)CO	56.6
C-S	C[S]=O + OC[CH]Br	54.5
C-Br	CS(=O)[CH]CO + [Br]	68.7
C-C	CS(=O)[CH]Br + [CH2]O	88.9
C-O	[CH2]C(Br)S(C)=O + [OH]	95.7
C-H	[CH2]S(=O)C(Br)CO + [H]	102.2
C-H	CS(=O)[C](Br)CO + [H]	97.5
C-H	CS(=O)C(Br)[CH]O + [H]	93.0
O-H	CS(=O)C(Br)C[O] + [H]	109.4

### CCCC(=O)N(C)CC

bond	radicals formed	bond dissociation enthalpy (kcal/mol)
C-C	[CH3] + [CH2]CC(=O)N(C)CC	89.6
C-C	[CH2]C + [CH2]C(=O)N(C)CC	85.8
C-C	[CH2]CC + CCN(C)[C]=O	85.1
C-N	CCC[C]=O + CC[N]C	89.8
C-N	CCCC(=O)[N]CC + [CH3]	88.4
C-N	CCCC(=O)[N]C + [CH2]C	89.0
C-C	[CH2]N(C)C(=O)CCC + [CH3]	82.9
C-H	[CH2]CCC(=O)N(C)CC + [H]	101.3
C-H	C[CH]CC(=O)N(C)CC + [H]	98.9
C-H	CC[CH]C(=O)N(C)CC + [H]	94.5
C-H	[CH2]N(CC)C(=O)CCC + [H]	91.2
C-H	C[CH]N(C)C(=O)CCC + [H]	92.4
C-H	[CH2]CN(C)C(=O)CCC + [H]	101.9